**Calculated bonds broken and formed (gas phase, 298.15 K, bond dissociation enthalpies in kcal/mol, ±0.5 kcal/mol)**

NCCC(=S)CCl + C -> CC(=S)CCl + CCN: ΔH 3.8 kcal/mol
  broken: C-C in NCCC(=S)CCl 87.4, C-H in C 104.7
  formed: C-C in CC(=S)CCl 86.6, C-H in CCN 101.7